## Proton affinities (computed, isolated molecules, 298.15 K, ±2 kJ/mol)

### CNc1cccc(N(C)C)c1

| ion formed | atom | proton affinity (kJ/mol) |
| --- | --- | --- |
| CNc1cccc([NH+](C)C)c1 | N | 965 |
| C[NH2+]c1cccc(N(C)C)c1 | N | 941 |

### CNc1cccc(N)c1

| ion formed | atom | proton affinity (kJ/mol) |
| --- | --- | --- |
| C[NH2+]c1cccc(N)c1 | N | 928 |
| CNc1cccc([NH3+])c1 | N | 905 |

### CNc1cccc(O)c1

| ion formed | atom | proton affinity (kJ/mol) |
| --- | --- | --- |
| C[NH2+]c1cccc(O)c1 | N | 915 |
| CNc1cccc([OH2+])c1 | O | 770 |

### CNc1cccc(OC)c1

| ion formed | atom | proton affinity (kJ/mol) |
| --- | --- | --- |
| C[NH2+]c1cccc(OC)c1 | N | 922 |
| CNc1cccc([OH+]C)c1 | O | 809 |

### CNc1cccc(S(C)(=O)=O)c1

| ion formed | atom | proton affinity (kJ/mol) |
| --- | --- | --- |
| C[NH2+]c1cccc(S(C)(=O)=O)c1 | N | 882 |
| CNc1cccc(S(C)(=O)=[OH+])c1 | O | 850 |

### COC(=O)CNc1cccc(-c2ccccc2)c1

| ion formed | atom | proton affinity (kJ/mol) |
| --- | --- | --- |
| COC(=O)C[NH2+]c1cccc(-c2ccccc2)c1 | N | 924 |
| COC(=[OH+])CNc1cccc(-c2ccccc2)c1 | O | 870 |

### COC(=O)CNc1cccc(C(=O)O)c1

| ion formed | atom | proton affinity (kJ/mol) |
| --- | --- | --- |
| COC(=O)C[NH2+]c1cccc(C(=O)O)c1 | N | 903 |
| COC(=[OH+])CNc1cccc(C(=O)O)c1 | O | 860 |
| COC(=O)CNc1cccc(C(O)=[OH+])c1 | O | 857 |

### COC(=O)CNc1cccc(C(=O)OC)c1

| ion formed | atom | proton affinity (kJ/mol) |
| --- | --- | --- |
| COC(=O)C[NH2+]c1cccc(C(=O)OC)c1 | N | 912 |
| COC(=O)CNc1cccc(C(=[OH+])OC)c1 | O | 877 |
| COC(=O)c1cccc(NCC(=[OH+])OC)c1 | O | 859 |
| COC(=O)CNc1cccc(C(=O)[OH+]C)c1 | O | 785 |

### COC(=O)CNc1cccc(C(C)C)c1

| ion formed | atom | proton affinity (kJ/mol) |
| --- | --- | --- |
| COC(=O)C[NH2+]c1cccc(C(C)C)c1 | N | 928 |

### COC(=O)CNc1cccc(C(N)=O)c1

| ion formed | atom | proton affinity (kJ/mol) |
| --- | --- | --- |
| COC(=O)CNc1cccc(C(N)=[OH+])c1 | O | 913 |
| COC(=O)C[NH2+]c1cccc(C(N)=O)c1 | N | 912 |
| COC(=[OH+])CNc1cccc(C(N)=O)c1 | O | 869 |

### COC(=O)CNc1cccc(C2CC2)c1

| ion formed | atom | proton affinity (kJ/mol) |
| --- | --- | --- |
| COC(=O)C[NH2+]c1cccc(C2CC2)c1 | N | 929 |
| COC(=[OH+])CNc1cccc(C2CC2)c1 | O | 872 |

### COC(=O)CNc1cccc(CN)c1

| ion formed | atom | proton affinity (kJ/mol) |
| --- | --- | --- |
| COC(=O)CNc1cccc(C[NH3+])c1 | N | 961 |
| COC(=O)C[NH2+]c1cccc(CN)c1 | N | 935 |
| COC(=[OH+])CNc1cccc(CN)c1 | O | 880 |